Calculated geometry (isolated molecules, Å, at the energy minimum):

31
C12H12N4O3
O 4.4742 -4.2923 0.6086
H 2.2109 -1.3605 2.5802
N 2.3190 -1.7226 1.6488
H 0.4875 -0.2052 -3.5000
C -0.1485 0.6255 0.3260
H 0.2700 1.0146 2.6646
N -4.1166 2.0774 -1.0224
C -2.2618 2.0630 0.1847
H -2.8562 0.3688 -1.1520
O 0.7905 0.1952 2.5177
C -0.1142 0.3315 -1.0508
C 0.7226 -0.6536 -1.5394
H -4.8453 1.7871 -1.6463
H 3.7225 -3.0445 2.4003
C 1.5343 -1.0854 0.6967
H 4.5841 -4.6755 -0.2629
C -4.1040 3.2561 -0.3135
C -2.9736 3.2708 0.4536
O -0.8163 2.1343 2.0069
H 1.6017 -1.3881 -3.2086
N 3.4884 -3.2977 0.3713
H -4.8959 3.9748 -0.4211
C 1.5335 -1.3815 -0.6567
H 2.1763 -2.1657 -1.0242
C -1.0524 1.6450 0.8957
C -3.0086 1.3467 -0.7331
H -0.7188 0.9113 -1.7328
C 0.7067 -0.0574 1.1911
N 0.7309 -0.9817 -2.9062
C 3.2222 -2.7331 1.4893
H -2.6630 4.0427 1.1345
SMILES: Nc1cc(N/C=N/O)c(O)c(C(=O)c2cc[nH]c2)c1